Electron affinities of radicals (calculated, gas phase, 298.15 K, ±0.02 eV)

radical	anion	electron affinity (eV)
[CH2]S(=O)(=O)C(F)CCN	[CH2-]S(=O)(=O)C(F)CCN	2.475
CS(=O)(=O)[C](F)CCN	CS(=O)(=O)[C-](F)CCN	2.038
CS(=O)(=O)C(F)CC[NH]	CS(=O)(=O)C(F)CC[NH-]	1.603